## Bond lengths and angles (computed, isolated molecules, atoms numbered as in the SMILES, hydrogens last)

### CC(C)N1CCO[C@H]1Nc1nc2csnc2nc1/C=N\O

{"bond": "C1-C2", "length_angstrom": 1.521}
{"bond": "C2-C3", "length_angstrom": 1.528}
{"bond": "C2-N4", "length_angstrom": 1.467}
{"bond": "N4-C5", "length_angstrom": 1.462}
{"bond": "C5-C6", "length_angstrom": 1.515}
{"bond": "C6-O7", "length_angstrom": 1.424}
{"bond": "O7-C8", "length_angstrom": 1.402}
{"bond": "C8-N9", "length_angstrom": 1.452}
{"bond": "N9-C10", "length_angstrom": 1.364}
{"bond": "C10:N11", "length_angstrom": 1.307}
{"bond": "N11:C12", "length_angstrom": 1.366}
{"bond": "C12:C13", "length_angstrom": 1.382}
{"bond": "C13:S14", "length_angstrom": 1.690}
{"bond": "S14:N15", "length_angstrom": 1.629}
{"bond": "N15:C16", "length_angstrom": 1.330}
{"bond": "C16:N17", "length_angstrom": 1.364}
{"bond": "N17:C18", "length_angstrom": 1.311}
{"bond": "C18-C19", "length_angstrom": 1.459}
{"bond": "C19=N20", "length_angstrom": 1.295}
{"bond": "N20-O21", "length_angstrom": 1.352}
{"bond": "C8-N4", "length_angstrom": 1.454}
{"bond": "C18:C10", "length_angstrom": 1.473}
{"bond": "C16:C12", "length_angstrom": 1.424}
{"bond": "C1-H22", "length_angstrom": 1.089}
{"bond": "C1-H23", "length_angstrom": 1.092}
{"bond": "C1-H24", "length_angstrom": 1.089}
{"bond": "C2-H25", "length_angstrom": 1.092}
{"bond": "C3-H26", "length_angstrom": 1.089}
{"bond": "C3-H27", "length_angstrom": 1.090}
{"bond": "C3-H28", "length_angstrom": 1.089}
{"bond": "C5-H29", "length_angstrom": 1.094}
{"bond": "C5-H30", "length_angstrom": 1.089}
{"bond": "C6-H31", "length_angstrom": 1.093}
{"bond": "C6-H32", "length_angstrom": 1.085}
{"bond": "C8-H33", "length_angstrom": 1.089}
{"bond": "N9-H34", "length_angstrom": 1.003}
{"bond": "C13-H35", "length_angstrom": 1.077}
{"bond": "C19-H36", "length_angstrom": 1.079}
{"bond": "O21-H37", "length_angstrom": 0.987}

{"angle": "C1-C2-C3", "value_degrees": 110.7}
{"angle": "C1-C2-N4", "value_degrees": 109.7}
{"angle": "C3-C2-N4", "value_degrees": 114.6}
{"angle": "C2-N4-C5", "value_degrees": 116.0}
{"angle": "C2-N4-C8", "value_degrees": 116.1}
{"angle": "C5-N4-C8", "value_degrees": 106.9}
{"angle": "N4-C5-C6", "value_degrees": 101.2}
{"angle": "C5-C6-O7", "value_degrees": 102.5}
{"angle": "C6-O7-C8", "value_degrees": 105.7}
{"angle": "O7-C8-N9", "value_degrees": 111.9}
{"angle": "O7-C8-N4", "value_degrees": 107.1}
{"angle": "N9-C8-N4", "value_degrees": 107.2}
{"angle": "C8-N9-C10", "value_degrees": 121.6}
{"angle": "N9-C10-N11", "value_degrees": 118.7}

### CC(C)N1CN[C@](C#N)(C(C)(C)C)[C@@H]2CCN[C@H](O)[C@]21CO

{"bond": "C1-C2", "length_angstrom": 1.525}
{"bond": "C2-C3", "length_angstrom": 1.532}
{"bond": "C2-N4", "length_angstrom": 1.472}
{"bond": "N4-C5", "length_angstrom": 1.445}
{"bond": "C5-N6", "length_angstrom": 1.460}
{"bond": "N6-C7", "length_angstrom": 1.464}
{"bond": "C7-C8", "length_angstrom": 1.496}
{"bond": "C8#N9", "length_angstrom": 1.158}
{"bond": "C7-C10", "length_angstrom": 1.576}
{"bond": "C10-C11", "length_angstrom": 1.538}
{"bond": "C10-C12", "length_angstrom": 1.535}
{"bond": "C10-C13", "length_angstrom": 1.525}
{"bond": "C7-C14", "length_angstrom": 1.580}
{"bond": "C14-C15", "length_angstrom": 1.526}
{"bond": "C15-C16", "length_angstrom": 1.517}
{"bond": "C16-N17", "length_angstrom": 1.462}
{"bond": "N17-C18", "length_angstrom": 1.459}
{"bond": "C18-O19", "length_angstrom": 1.406}
{"bond": "C18-C20", "length_angstrom": 1.558}
{"bond": "C20-C21", "length_angstrom": 1.538}
{"bond": "C21-O22", "length_angstrom": 1.419}
{"bond": "C20-N4", "length_angstrom": 1.475}
{"bond": "C20-C14", "length_angstrom": 1.558}
{"bond": "C1-H23", "length_angstrom": 1.090}
{"bond": "C1-H24", "length_angstrom": 1.091}
{"bond": "C1-H25", "length_angstrom": 1.088}
{"bond": "C2-H26", "length_angstrom": 1.085}
{"bond": "C3-H27", "length_angstrom": 1.091}
{"bond": "C3-H28", "length_angstrom": 1.090}
{"bond": "C3-H29", "length_angstrom": 1.087}
{"bond": "C5-H30", "length_angstrom": 1.086}
{"bond": "C5-H31", "length_angstrom": 1.099}
{"bond": "N6-H32", "length_angstrom": 1.012}
{"bond": "C11-H33", "length_angstrom": 1.089}
{"bond": "C11-H34", "length_angstrom": 1.089}
{"bond": "C11-H35", "length_angstrom": 1.091}
{"bond": "C12-H36", "length_angstrom": 1.085}
{"bond": "C12-H37", "length_angstrom": 1.090}
{"bond": "C12-H38", "length_angstrom": 1.090}
{"bond": "C13-H39", "length_angstrom": 1.089}
{"bond": "C13-H40", "length_angstrom": 1.088}
{"bond": "C13-H41", "length_angstrom": 1.091}
{"bond": "C14-H42", "length_angstrom": 1.097}
{"bond": "C15-H43", "length_angstrom": 1.090}
{"bond": "C15-H44", "length_angstrom": 1.087}
{"bond": "C16-H45", "length_angstrom": 1.089}
{"bond": "C16-H46", "length_angstrom": 1.099}
{"bond": "N17-H47", "length_angstrom": 1.013}
{"bond": "C18-H48", "length_angstrom": 1.096}
{"bond": "O19-H49", "length_angstrom": 0.963}
{"bond": "C21-H50", "length_angstrom": 1.094}
{"bond": "C21-H51", "length_angstrom": 1.084}
{"bond": "O22-H52", "length_angstrom": 0.971}

{"angle": "C1-C2-C3", "value_degrees": 110.2}
{"angle": "C1-C2-N4", "value_degrees": 109.1}
{"angle": "C3-C2-N4", "value_degrees": 115.6}
{"angle": "C2-N4-C5", "value_degrees": 114.5}
{"angle": "C2-N4-C20", "value_degrees": 119.8}
{"angle": "C5-N4-C20", "value_degrees": 114.4}
{"angle": "N4-C5-N6", "value_degrees": 111.2}
{"angle": "C5-N6-C7", "value_degrees": 110.6}
{"angle": "N6-C7-C8", "value_degrees": 109.3}
{"angle": "N6-C7-C10", "value_degrees": 109.2}
{"angle": "N6-C7-C14", "value_degrees": 105.7}
{"angle": "C8-C7-C10", "value_degrees": 105.9}
{"angle": "C8-C7-C14", "value_degrees": 103.7}
{"angle": "C10-C7-C14", "value_degrees": 122.4}